Effects of one substituent (calculated, isolated molecules, 298.15 K, ±0.02 eV):

Deprotonation enthalpy

substituent: molecule; product; deprotonation enthalpy (eV)
- hydroxymethyl: C[Si](C)(C)C(O)CCO; C[Si](C)(C)C([O-])CCO; 15.443
- chloro: C[Si](C)(C)C(O)CCl; C[Si](C)(C)C([O-])CCl; 15.752
- amino: C[Si](C)(C)C(O)CN; C[Si](C)(C)C([O-])CN; 15.946
- hydroxy: C[Si](C)(C)C(O)CO; C[Si](C)(C)C([O-])CO; 15.619
- benzyl: C[Si](C)(C)C(O)CCc1ccccc1; C[Si](C)(C)C([O-])CCc1ccccc1; 15.775

Loss of hydrogen from the alcohol

substituent: molecule; product; reaction enthalpy (eV)
- H: CN(C)CCO; CN(C)CC=O + [H][H]; 0.852
- methyl: CC(O)CN(C)C; CC(=O)CN(C)C + [H][H]; 0.734
- chloromethyl: CN(C)CC(O)CCl; CN(C)CC(=O)CCl + [H][H]; 0.863
- cyclopropyl: CN(C)CC(O)C1CC1; CN(C)CC(=O)C1CC1 + [H][H]; 0.605
- 4-methylphenyl: Cc1ccc(C(O)CN(C)C)cc1; Cc1ccc(C(=O)CN(C)C)cc1 + [H][H]; 0.678